## Calculated bond strengths of CS(=O)(=O)c1cocc1C1CC1 (gas phase, 298.15 K, ±2 kJ/mol)

bond	radicals formed	bond dissociation enthalpy (kJ/mol)
C-C	CS(=O)(=O)c1[c]coc1 + [CH]1CC1	512.7
C-H	CS(=O)(=O)c1[c]occ1C1CC1 + [H]	508.9
C-H	CS(=O)(=O)c1co[c]c1C1CC1 + [H]	503.8
C-H	CS(=O)(=O)c1cocc1C1[CH]C1 + [H]	456.9
C-H	[CH2]S(=O)(=O)c1cocc1C1CC1 + [H]	437.1
C-H	CS(=O)(=O)c1cocc1[C]1CC1 + [H]	415.4
C-S	C[S](=O)=O + [c]1cocc1C1CC1	376.1
C-S	[CH3] + O=[S](=O)c1cocc1C1CC1	307.4